Proton affinities (computed, isolated molecules, 298.15 K, machine-learned potential, ±2 kJ/mol):

**CN(C)CNCCl**

| ion formed | atom | proton affinity (kJ/mol) |
| --- | --- | --- |
| C[NH+](C)CNCCl | N | 960 |
| CN(C)C[NH2+]CCl | N | 890 |

**CS(=O)(=O)c1ccnc(Cc2ccccc2)n1**

| ion formed | atom | proton affinity (kJ/mol) |
| --- | --- | --- |
| CS(=O)(=O)c1ccnc(Cc2ccccc2)[nH+]1 | N | 907 |
| CS(=O)(=O)c1cc[nH+]c(Cc2ccccc2)n1 | N | 906 |
| CS(=O)(=[OH+])c1ccnc(Cc2ccccc2)n1 | O | 833 |

**C=COC(=O)CC#CC**

| ion formed | atom | proton affinity (kJ/mol) |
| --- | --- | --- |
| C=COC(=[OH+])CC#CC | O | 842 |
| C=C[OH+]C(=O)CC#CC | O | 752 |

**O=C(O)c1ncc(CO)cn1**

| ion formed | atom | proton affinity (kJ/mol) |
| --- | --- | --- |
| O=C(O)c1ncc(CO)c[nH+]1 | N | 910 |
| OCc1cnc(C(O)=[OH+])nc1 | O | 867 |
| O=C(O)c1ncc(C[OH2+])cn1 | O | 730 |

**N#CC1CCCCC1C=O**

| ion formed | atom | proton affinity (kJ/mol) |
| --- | --- | --- |
| [NH+]#CC1CCCCC1C=O | N | 826 |
| N#CC1CCCCC1C=[OH+] | O | 771 |